Enthalpies of homolysis of COC1CCCCCO1 (computed, isolated molecules, 298.15 K, machine-learned potential, ±2 kJ/mol)

bond  radicals formed        enthalpy of homolysis (kJ/mol)
C-O   [CH3] + [O]C1CCCCCO1   352.0
C-O   C[O] + [CH]1CCCCCO1    376.6
C-H   [CH2]OC1CCCCCO1 + [H]  416.7
C-H   CO[C]1CCCCCO1 + [H]    402.5
C-H   COC1[CH]CCCCO1 + [H]   410.8
C-H   COC1C[CH]CCCO1 + [H]   412.9
C-H   COC1CC[CH]CCO1 + [H]   412.4
C-H   COC1CCC[CH]CO1 + [H]   413.9
C-H   COC1CCCC[CH]O1 + [H]   404.7